## Conformers, calculated (isolated molecules, atoms numbered as in the SMILES, hydrogens last, machine-learned potential, ±0.1 kcal/mol)

### CC[Si](C)(C)Oc1cccc(N(C)C)c1N

conformer: shape, energy above the lowest (kcal/mol)
1: C1-C2-Si3-C4 177°; C2-Si3-O6-C7 -36°; Si3-O6-C7-C8 -62°; C10-C11-N12-C13 -21°; C11-C15-N16-H37 -157°, 0.00
2: C1-C2-Si3-C4 -61°; C2-Si3-O6-C7 -165°; Si3-O6-C7-C8 -81°; C10-C11-N12-C13 -21°; C11-C15-N16-H37 -29°, 0.03
3: C1-C2-Si3-C4 64°; C2-Si3-O6-C7 81°; Si3-O6-C7-C8 -82°; C10-C11-N12-C13 -21°; C11-C15-N16-H37 -155°, 0.46
4: C1-C2-Si3-C4 60°; C2-Si3-O6-C7 -64°; Si3-O6-C7-C8 3°; C10-C11-N12-C13 -106°; C11-C15-N16-H37 30°, 1.55
5: C1-C2-Si3-C4 -62°; C2-Si3-O6-C7 -38°; Si3-O6-C7-C8 -76°; C10-C11-N12-C13 -94°; C11-C15-N16-H37 -150°, 2.64

### CC[Si](C)(C)c1cc(NC(=O)Nc2c[nH]cn2)nn1CNC

1: C1-C2-Si3-C4 -62°; C2-Si3-C6-C7 -94°; C7-C8-N9-C10 174°; C8-N9-C10-O11 -176°; N9-C10-N12-C13 -179°; hydrogen bond N12-H···N18 1.93 Å, 0.00
2: C1-C2-Si3-C4 -62°; C2-Si3-C6-C7 -120°; C7-C8-N9-C10 -174°; C8-N9-C10-O11 176°; N9-C10-N12-C13 179°; hydrogen bond N12-H···N18 1.93 Å, 0.89
3: C1-C2-Si3-C4 49°; C2-Si3-C6-C7 -9°; C7-C8-N9-C10 -174°; C8-N9-C10-O11 176°; N9-C10-N12-C13 179°; hydrogen bond N12-H···N18 1.93 Å, 1.39
4: C1-C2-Si3-C4 170°; C2-Si3-C6-C7 -6°; C7-C8-N9-C10 2°; C8-N9-C10-O11 -1°; N9-C10-N12-C13 -6°; hydrogen bond N9-H···N17 1.92 Å, 1.39
5: C1-C2-Si3-C4 60°; C2-Si3-C6-C7 -116°; C7-C8-N9-C10 -2°; C8-N9-C10-O11 -1°; N9-C10-N12-C13 -4°; hydrogen bond N9-H···N17 1.93 Å, 1.46

### CC[Si](C)(C)c1cc(Sc2cccnc2)ccc1C(F)(F)F

1: C1-C2-Si3-C4 -178°; C2-Si3-C6-C7 21°; C7-C8-S9-C10 -14°; C8-S9-C10-C11 -84°; C17-C18-C19-F20 138°, 0.00
2: C1-C2-Si3-C4 -68°; C2-Si3-C6-C7 -95°; C7-C8-S9-C10 18°; C8-S9-C10-C11 -111°; C17-C18-C19-F20 14°, 0.02
3: C1-C2-Si3-C4 177°; C2-Si3-C6-C7 -17°; C7-C8-S9-C10 38°; C8-S9-C10-C11 72°; C17-C18-C19-F20 -139°, 0.21
4: C1-C2-Si3-C4 -62°; C2-Si3-C6-C7 -130°; C7-C8-S9-C10 4°; C8-S9-C10-C11 -95°; C17-C18-C19-F20 -23°, 0.25
5: C1-C2-Si3-C4 178°; C2-Si3-C6-C7 133°; C7-C8-S9-C10 22°; C8-S9-C10-C11 67°; C17-C18-C19-F20 19°, 0.44